# Bonds broken and formed, computed (isolated molecules, 298.15 K, bond dissociation enthalpies in kJ/mol, ±2 kJ/mol)

CC(=O)Cc1cc(C)n[nH]1 + chlorine (ClCl) → CC(=O)Cc1cc(Cl)n[nH]1 + chloromethane (CCl); broken C-C in CC(=O)Cc1cc(C)n[nH]1 456.6, Cl-Cl in chlorine (ClCl) 242.0; formed C-Cl in CC(=O)Cc1cc(Cl)n[nH]1 418.2, C-Cl in chloromethane (CCl) 349.7; ΔH 698.6 - 767.9 = -69.3 kJ/mol

CC(=O)Cc1cc(C2CC2)[nH]n1 + hydrogen chloride (Cl) → CC(=O)Cc1n[nH]c(C2CC2)c1Cl + hydrogen ([H][H]); broken C-H in CC(=O)Cc1cc(C2CC2)[nH]n1 505.1, Cl-H in hydrogen chloride (Cl) 431.1; formed C-Cl in CC(=O)Cc1n[nH]c(C2CC2)c1Cl 428.3, H-H in hydrogen ([H][H]) 435.4; ΔH 936.2 - 863.7 = 72.5 kJ/mol

CC(=O)Cc1cc(N(C)C)n[nH]1 + chlorine (ClCl) → CC(=O)Cc1cc(N(C)CCl)n[nH]1 + hydrogen chloride (Cl); broken C-H in CC(=O)Cc1cc(N(C)C)n[nH]1 381.1, Cl-Cl in chlorine (ClCl) 242.0; formed C-Cl in CC(=O)Cc1cc(N(C)CCl)n[nH]1 333.7, H-Cl in hydrogen chloride (Cl) 431.1; ΔH 623.1 - 764.8 = -141.7 kJ/mol